**Isomers, calculated (isolated molecules, 298.15 K)**

C15H26OS (±0.3 kcal/mol)

isomer	relative enthalpy (kcal/mol)
C1CC[C@@H]2CC[C@@H]3COCC[C@@H]3CS[C@H]2CC1	2.8
C1CC[C@@H]2CC[C@H]3COCC[C@@H]3CS[C@@H]2CC1	1.3
C1CC[C@@H]2CC[C@@H]3COCC[C@H]3CS[C@H]2CC1	0.5
C1CC[C@@H]2CC[C@@H]3COCC[C@H]3CS[C@@H]2CC1	0.0

C9H12O3S (±0.2 kcal/mol)

isomer	relative enthalpy (kcal/mol)
C[S@@](=O)[C@H]1C=C[C@H](CC(=O)O)C=C1	0.1
C[S@@](=O)[C@H]1C=C[C@@H](CC(=O)O)C=C1	0.0

C13H18N8O3 (±0.3 kcal/mol)

isomer	relative enthalpy (kcal/mol)
CCOc1cncnc1/C=C(\C)N(CCO)c1nnn(/C=N/O)n1	6.7
CCOc1cncnc1/C=C(\C)N(CCO)c1nnn(/C=N\O)n1	6.3
CCOc1cncnc1/C=C(/C)N(CCO)c1nnn(/C=N/O)n1	0.3
CCOc1cncnc1/C=C(/C)N(CCO)c1nnn(/C=N\O)n1	0.0

C7H11F3O (±0.5 kcal/mol)

isomer	relative enthalpy (kcal/mol)
CC[C@@H]1C[C@@H](C(F)(F)F)CO1	10.1
CC(C)(C)C(=O)CC(F)(F)F	4.8
FC(F)(F)OC1CCCCC1	0.0

C12H14O (±0.2 kcal/mol)

isomer	relative enthalpy (kcal/mol)
C=CC/C=C\c1cccc(OC)c1	0.8
C=CC/C=C/c1cccc(OC)c1	0.0

C11H12N2O2 (±0.2 kcal/mol)

isomer	relative enthalpy (kcal/mol)
CC(=O)O/N=C\C=C/c1ccc(N)cc1	3.3
CC(=O)O/N=C/C=C\c1ccc(N)cc1	2.8
CC(=O)O/N=C\C=C\c1ccc(N)cc1	0.1
CC(=O)O/N=C/C=C/c1ccc(N)cc1	0.0

C5H8O2S (±0.18 kcal/mol)

isomer	relative enthalpy (kcal/mol)
CS/C=C/CC(=O)O	1.2
CS/C=C\CC(=O)O	0.0

C11H18ClN5O2 (±0.8 kcal/mol)

isomer	relative enthalpy (kcal/mol)
CN[C@@]1(N(O)CNc2cc(Cl)ccn2)CCNCO1	28.1
CC(=O)NC[C@@H](O)c1c(N)nnnc1C(C)(C)CCl	0.0